## Bonds broken and formed (calculated, isolated molecules, 298.15 K, bond dissociation enthalpies in kJ/mol, ±2 kJ/mol)

CCOC1(Cl)CS1 + N -> NCl + CCOC1CS1: ΔH 123.2 kJ/mol
  broken: Cl-C in CCOC1(Cl)CS1 344.4, N-H in N 448.6
  formed: Cl-N in NCl 256.4, C-H in CCOC1CS1 413.4

CCOC1(S)CCC1 + ClCl -> CCOC1(S)CCC1Cl + Cl: ΔH -130.4 kJ/mol
  broken: C-H in CCOC1(S)CCC1 421.5, Cl-Cl in ClCl 242.0
  formed: C-Cl in CCOC1(S)CCC1Cl 362.8, H-Cl in Cl 431.1